Reaction enthalpies from bond strengths, computed (gas phase, 298.15 K, bond dissociation enthalpies in kcal/mol, ±0.5 kcal/mol):

COCC(=O)C=CCN + O → COO + CC(=O)C=CCN: ΔH 56.0 kcal/mol
  broken: O-C in COCC(=O)C=CCN 77.8, O-H in O 118.6
  formed: O-O in COO 44.1, C-H in CC(=O)C=CCN 96.3

COCC=CC(=O)CC(N)=O + OO → COCC=CC(=O)O + NC(=O)CO: ΔH -69.8 kcal/mol
  broken: C-C in COCC=CC(=O)CC(N)=O 81.1, O-O in OO 50.1
  formed: C-O in COCC=CC(=O)O 108.8, C-O in NC(=O)CO 92.2